Calculated effects of one substituent (isolated molecules, 298.15 K, ±0.6 kcal/mol)

Bond dissociation enthalpy

| substituent | molecule | product | bond dissociation enthalpy (kcal/mol) |
| --- | --- | --- | --- |
| aminomethyl | NCCCCCCCO | NCC[CH]CCCCO + [H] | 98.7 |
| vinyl | C=CCCCCCCO | C=CC[CH]CCCCO + [H] | 98.9 |
| nitro | O=[N+]([O-])CCCCCCO | O=[N+]([O-])C[CH]CCCCO + [H] | 99.4 |
| acetyl | CC(=O)CCCCCCO | CC(=O)C[CH]CCCCO + [H] | 99.6 |
| methoxycarbonyl | COC(=O)CCCCCCO | COC(=O)C[CH]CCCCO + [H] | 99.8 |

Deprotonation enthalpy

| substituent | molecule | product | deprotonation enthalpy (kcal/mol) |
| --- | --- | --- | --- |
| nitro | COc1nc([N+](=O)[O-])c[nH]1 | COc1nc([N+](=O)[O-])c[n-]1 | 326.9 |
| acetyl | COc1nc(C(C)=O)c[nH]1 | COc1nc(C(C)=O)c[n-]1 | 336.2 |
| ethynyl | C#Cc1c[nH]c(OC)n1 | C#Cc1c[n-]c(OC)n1 | 340.3 |
| aminomethyl | COc1nc(CN)c[nH]1 | COc1nc(CN)c[n-]1 | 346.2 |
| benzyl | COc1nc(Cc2ccccc2)c[nH]1 | COc1nc(Cc2ccccc2)c[n-]1 | 346.7 |

Oxime formation with NO

| substituent | molecule | product | reaction enthalpy (kcal/mol) |
| --- | --- | --- | --- |
| trifluoromethyl | O=C(CF)CC(F)(F)F | ON=C(CF)CC(F)(F)F + O | -13.2 |
| chloro | O=C(CF)CCl | ON=C(CF)CCl + O | -13.0 |
| ethynyl | C#CCC(=O)CF | C#CCC(CF)=NO + O | -12.1 |
| benzyl | O=C(CF)CCc1ccccc1 | ON=C(CF)CCc1ccccc1 + O | -12.1 |
| acetoxy | CC(=O)OCC(=O)CF | CC(=O)OCC(CF)=NO + O | -10.3 |